# Calculated geometry (gas phase, Å, at the energy minimum)

55
C17H31NO3S3
H 2.818 2.089 -3.678
C 0.774 0.081 -0.481
C 1.101 1.485 -2.598
C 3.238 0.813 -0.483
H -3.539 -0.515 2.151
S -0.043 -1.003 1.863
O -3.147 -2.540 3.039
H 5.640 2.260 -2.168
H 4.398 4.689 -1.639
H -4.899 0.038 -1.314
H 2.427 -1.092 0.178
C -2.796 -3.657 1.000
S -3.912 -2.087 -1.092
H -2.158 -1.125 4.210
H 4.408 3.973 -3.244
H -1.623 -1.547 0.302
H 4.034 0.577 -2.430
C -4.094 -3.179 0.353
H 2.387 -0.842 -1.547
H 0.760 2.221 -0.601
C 2.592 3.554 -2.178
H -0.635 1.447 -1.302
O -0.014 -0.493 3.203
C 0.449 1.377 -1.221
C 2.242 -0.341 -0.587
H -4.737 -2.687 1.082
C -1.719 -1.374 1.375
C -2.651 -0.182 1.616
H 0.467 2.109 -3.232
H -1.303 -3.214 2.444
H -3.425 -2.105 4.990
N 0.322 0.263 0.907
H -4.639 -4.043 -0.022
H -2.163 0.569 2.235
C 4.095 3.813 -2.211
H -2.053 -3.877 0.231
H 1.118 0.500 -3.073
H 2.020 4.226 -2.818
H -5.191 -0.617 0.297
O 0.726 -2.164 1.523
C -2.604 -2.117 4.279
S -3.168 0.674 0.118
C -4.433 -0.468 -0.470
H 4.153 0.458 -0.005
H 2.855 1.604 0.173
H 0.779 0.991 1.439
H 4.946 2.623 -0.604
C 4.709 2.511 -1.663
H 0.157 -0.720 -0.895
H -1.835 -2.815 4.620
C -2.182 -2.716 2.025
H 2.216 3.668 -1.157
C 3.636 1.404 -1.837
H -3.009 -4.591 1.524
C 2.503 2.096 -2.628
SMILES: CO[C@H]1CCSCSC[C@H]1S(=O)(=O)N[C@@H]1CC[C@@H]2CCC[C@@H]2CC1

55
C17H31NO3S3
H 3.342 -3.227 -1.652
H 0.407 -4.347 -4.092
H -1.503 -2.901 -5.390
S -1.590 -1.043 -3.938
H -3.350 -0.427 3.582
C -0.712 2.990 2.190
H -1.892 2.805 5.271
H 4.071 -1.621 -1.914
O 0.510 2.258 -1.778
N 1.680 0.982 -0.040
C -1.602 0.724 2.914
H -4.013 1.711 5.051
C -0.223 0.052 -3.476
H 2.224 0.138 0.093
H -0.540 4.009 2.544
H -0.195 1.958 3.998
H -4.023 1.924 3.305
H 2.069 -3.780 -4.013
H 1.228 -0.792 1.618
H -2.214 0.022 4.856
O 2.187 -1.599 -1.067
H -0.979 -1.186 2.190
C 1.026 -3.463 -3.940
C -1.083 2.101 3.372
S 0.838 -2.365 -5.361
H -0.240 -0.527 -1.394
C 3.446 -2.217 -1.246
H -0.663 1.036 -3.343
C 0.499 -0.331 -2.177
C -2.685 0.364 3.929
H 0.483 0.105 -4.304
H -0.391 0.903 0.369
C -3.385 1.698 4.162
C -2.223 2.698 4.238
H 1.418 2.700 2.013
S 1.403 1.149 -1.632
C 1.461 -1.515 -2.294
H 1.121 -3.564 -1.817
C 0.544 1.118 0.899
H 3.916 -2.282 -0.268
C 0.744 0.098 2.025
H 2.168 -1.283 -3.097
H -1.076 -1.427 -6.264
C 0.522 2.563 1.402
H -2.511 3.690 3.890
C -0.538 -0.350 2.738
H -2.104 0.878 1.951
H -1.576 3.040 1.519
O 2.664 1.128 -2.302
C 0.758 -2.856 -2.565
C -0.912 -1.986 -5.345
H -0.313 -2.757 -2.409
H -0.261 -0.741 3.720
H 0.626 3.214 0.535
H 1.442 0.532 2.744
SMILES: CO[C@H]1CCSCSC[C@@H]1S(=O)(=O)NC1CC[C@H]2CCC[C@@H]2CC1

50
C18H27N3OS
C -0.497 -1.288 -1.812
C 4.261 2.392 -4.318
O 2.852 2.457 -4.290
H 2.730 0.410 -4.166
C -0.687 -0.254 1.076
H 4.694 2.381 -3.315
H 0.813 -2.110 -0.324
C -1.888 0.995 5.192
H 3.367 1.335 -1.895
H 2.416 -0.889 -1.939
C 2.245 1.304 -3.746
H 4.608 3.280 -4.838
C 0.791 1.341 -4.171
H -0.523 -3.146 -0.827
H 0.689 1.209 -5.246
C 1.740 -0.059 -1.712
C -0.246 -2.118 -0.589
C -0.038 0.306 -3.468
H -1.172 2.309 1.836
H -2.518 1.256 6.041
H -0.851 0.991 5.534
H -1.275 -3.628 1.444
H -2.575 0.266 1.953
H 0.091 -2.710 2.061
H -0.783 0.466 0.257
N -2.043 -0.826 -3.466
H 0.395 2.332 -3.935
H 4.600 1.504 -4.859
N -1.237 0.058 -4.015
S -2.105 2.326 3.992
H -0.047 1.606 2.999
C -1.082 -1.651 0.608
N -1.689 -1.499 -2.388
C -1.525 0.218 2.263
C -0.962 -2.633 1.767
H 1.783 2.100 -1.823
H -0.366 -0.789 3.744
H 1.651 -0.025 -0.626
C -1.418 -0.774 3.425
C 0.395 -0.349 -2.323
C -2.269 -0.362 4.622
C 2.334 1.248 -2.228
H -2.127 -1.624 0.282
C -1.092 1.619 2.677
H -1.675 -2.880 3.791
H 0.369 -0.264 1.374
H -2.165 -1.118 5.406
H -3.321 -0.344 4.326
H -2.852 -2.188 2.688
C -1.791 -2.180 2.961
SMILES: CO[C@H]1CCc2c(C[C@H]3CC[C@@H]4CCSC[C@H]4C3)nnnc2C1

23
C8H11FN2O
N 0.294 0.975 -2.794
H -1.256 -1.393 0.319
H 0.738 -2.568 -0.442
H -0.728 -0.309 3.407
C 0.839 -1.509 -0.206
F 2.143 -1.809 -3.130
C 0.103 0.504 -1.542
C -0.343 0.458 0.863
C -0.295 -1.063 0.721
H -0.074 1.810 -3.206
N 1.079 0.168 -3.548
H -0.549 2.198 -0.393
C -0.901 0.735 3.140
H 0.014 1.304 3.330
C 1.371 -0.811 -2.724
H -1.779 0.960 -0.632
H -0.174 -1.523 1.701
H 1.800 -1.392 0.301
C 0.800 -0.680 -1.447
C -0.712 1.122 -0.460
H 0.646 0.817 1.180
O -1.315 0.880 1.799
H -1.700 1.127 3.762
SMILES: CO[C@H]1CCc2c(F)n[nH]c2C1

27
C11H11ClFNO2
H 3.195 -3.267 -1.615
C -0.455 -1.911 -0.694
C -2.290 1.632 1.406
C 0.776 -1.132 -1.178
C -1.467 -0.834 -0.267
C -0.581 0.318 0.137
Cl 2.663 3.320 0.971
H 2.100 -2.609 -2.852
C 2.194 -2.888 -1.798
C 0.700 0.133 -0.370
H -2.130 -1.157 0.530
H -2.108 -0.530 -1.095
C 1.440 2.156 0.632
O -3.217 1.062 0.857
H 1.467 -3.674 -1.577
H -3.423 2.576 2.775
H -0.857 -2.592 -1.441
C -0.885 1.447 0.907
H -1.745 2.996 2.857
H -0.145 -2.493 0.176
H 0.682 -0.895 -2.249
O 2.016 -1.766 -0.962
N -2.472 2.405 2.504
C 0.159 2.342 1.139
H 2.716 0.878 -0.528
C 1.721 1.037 -0.139
F -0.055 3.447 1.877
SMILES: CO[C@H]1CCc2c1cc(Cl)c(F)c2C(N)=O

21
C7H10N2OS
C 0.808 -0.743 0.804
H -0.606 2.846 1.804
H -1.217 -0.738 -2.589
C -0.647 -0.270 0.797
H -1.074 1.423 2.761
H -1.285 -1.895 -0.432
S 2.975 -0.263 -2.326
N 1.421 -0.145 -2.801
C -1.381 -0.807 -0.424
H -2.440 -0.568 -0.341
H 0.827 -1.811 1.036
N 2.743 -0.516 -0.734
H 0.613 1.639 2.240
C 1.436 -0.515 -0.535
O -0.744 1.142 0.736
H -1.107 0.828 -1.799
H 1.389 -0.245 1.578
C 0.676 -0.300 -1.720
C -0.431 1.784 1.953
H -1.139 -0.625 1.710
C -0.817 -0.220 -1.719
SMILES: CO[C@H]1CCc2nsnc2C1